C22H28: pieces of the diamond lattice with hydrogen on every open bond (±0.1 kcal/mol), calculated

| isomer | length × width × height (Å) | relative energy (kcal/mol) |
| --- | --- | --- |
| A | 7.1 × 6.8 × 4.7 | 0.0 |
| B | 8.1 × 5.7 × 4.3 | 1.9 |
| C | 7.9 × 5.6 × 4.8 | 5.7 |

Isomer A (Å):
C -3.550 -0.003 1.784
C -2.670 -0.886 0.901
C -2.666 0.880 2.666
C -1.776 -1.780 1.767
C -1.777 -0.020 0.006
C -1.780 -0.007 3.540
C -1.782 1.755 1.778
C -0.884 -2.674 0.899
C -0.885 -0.887 -0.888
C -0.894 -0.900 2.675
C -0.895 0.889 0.885
C -0.001 -3.556 1.780
C -0.018 -1.781 0.004
C -0.002 -1.789 3.539
C -0.003 -0.006 -1.771
C -0.017 -0.023 1.762
C -0.003 1.753 -0.005
C 0.884 -2.675 2.662
C 0.894 -0.902 0.883
C 0.882 0.877 -0.891
C 1.758 -1.790 1.775
C 1.758 -0.010 -0.006
H -4.198 0.619 1.160
H -4.197 -0.627 2.407
H -3.298 -1.521 0.267
H -3.293 1.513 3.299
H -2.408 -2.411 2.405
H -2.409 0.617 -0.626
H -1.149 0.612 4.187
H -2.399 -0.632 4.192
H -1.150 2.402 2.395
H -2.401 2.406 1.152
H -1.520 -3.301 0.265
H -1.521 -1.522 -1.515
H 0.620 -4.203 1.154
H -0.625 -4.204 2.402
H 0.618 -2.414 -0.629
H 0.617 -1.160 4.187
H -0.629 -2.408 4.189
H 0.618 -0.631 -2.419
H -0.628 0.616 -2.418
H 0.620 0.612 2.396
H 0.616 2.400 0.625
H -0.630 2.404 -0.623
H 1.516 -3.303 3.294
H 1.514 1.509 -1.519
H 2.407 -1.160 2.393
H 2.409 -2.409 1.148
H 2.407 0.608 0.623
H 2.407 -0.637 -0.626

* * *

Molecules with the same frame of different elements

molecule: C6H16Si4, H16Si10, Ge6Si4H16, Ge10H16, C10H16
mean bond, hydrogen included (Å): 1.48, 1.85, 1.88, 1.91, 1.28
length (Å): 5.6, 7.1, 7.3, 7.4, 4.8